Computed vibrations (gas phase, harmonic)

COC(=O)c1cc(/C=N/O)ccc1N(C=O)C(F)F, C11H10F2N2O4:

Frequencies (harmonic, cm-1): 27, 41, 52, 60, 68, 83, 93, 113, 142, 158, 164, 189, 211, 253, 270, 289, 294, 317, 360, 394, 424, 427, 454, 471, 537, 549, 587, 623, 660, 688, 730, 756, 802, 819, 836, 866, 926, 933, 967, 999, 1002, 1026, 1035, 1078, 1092, 1136, 1140, 1161, 1186, 1221, 1237, 1280, 1290, 1301, 1312, 1328, 1340, 1392, 1421, 1428, 1450, 1463, 1483, 1497, 1506, 1544, 1613, 1658, 1680, 1774, 1783, 3032, 3069, 3130, 3156, 3179, 3186, 3196, 3205, 3219, 3838
Zero-point energy: 548 kJ/mol
Entropy at 298.15 K (vibrations below 60 cm^-1 counted as 60): 584.1 J/(mol K)
Rotational constants (GHz): 0.618, 0.224, 0.189

Nc1ccc(C=C=COC(F)(F)F)cc1, C10H8F3NO:

Frequencies (harmonic, cm-1): 26, 31, 42, 84, 93, 156, 226, 257, 272, 299, 351, 392, 405, 421, 426, 458, 520, 550, 591, 600, 611, 628, 650, 727, 776, 790, 791, 828, 844, 850, 861, 905, 958, 976, 1031, 1042, 1091, 1146, 1183, 1196, 1217, 1222, 1230, 1295, 1314, 1321, 1358, 1366, 1443, 1488, 1561, 1631, 1655, 1673, 2018, 3136, 3170, 3172, 3186, 3190, 3228, 3572, 3676
Zero-point energy: 432 kJ/mol
Entropy at 298.15 K (vibrations below 60 cm^-1 counted as 60): 485.5 J/(mol K)
Rotational constants (GHz): 1.472, 0.258, 0.244

c1nc(C[C@]23CCC[C@H]2S[C@@H]2CCCOC[C@H]2C3)no1, C15H22N2O2S:

Frequencies (harmonic, cm-1): 31, 44, 58, 82, 99, 123, 137, 150, 190, 190, 237, 259, 280, 303, 305, 325, 340, 365, 389, 391, 423, 457, 477, 552, 590, 597, 627, 649, 683, 741, 754, 783, 810, 816, 845, 848, 883, 894, 898, 906, 912, 920, 934, 949, 975, 982, 995, 1018, 1025, 1037, 1042, 1063, 1082, 1090, 1100, 1108, 1140, 1152, 1157, 1160, 1170, 1201, 1212, 1221, 1248, 1258, 1266, 1269, 1280, 1294, 1297, 1300, 1309, 1323, 1328, 1329, 1342, 1348, 1360, 1372, 1375, 1381, 1387, 1396, 1403, 1408, 1421, 1475, 1486, 1489, 1491, 1495, 1502, 1509, 1518, 1522, 1526, 1602, 2996, 2997, 2998, 3011, 3036, 3037, 3038, 3044, 3048, 3055, 3060, 3069, 3070, 3073, 3075, 3086, 3087, 3098, 3103, 3103, 3121, 3273
Zero-point energy: 951 kJ/mol
Entropy at 298.15 K (vibrations below 60 cm^-1 counted as 60): 559.1 J/(mol K)
Rotational constants (GHz): 0.632, 0.180, 0.173

c1nc(C[C@]23CCC[C@H]2S[C@@H]2CCCOC[C@@H]2C3)no1, C15H22N2O2S:

Frequencies (harmonic, cm-1): 32, 41, 59, 89, 93, 106, 107, 181, 211, 234, 234, 250, 285, 299, 301, 316, 335, 354, 374, 389, 421, 496, 543, 559, 618, 627, 670, 677, 700, 745, 756, 772, 804, 815, 844, 857, 875, 885, 899, 902, 909, 911, 918, 924, 962, 975, 980, 996, 1005, 1022, 1036, 1050, 1060, 1092, 1097, 1107, 1136, 1148, 1155, 1166, 1183, 1206, 1212, 1219, 1241, 1246, 1262, 1271, 1278, 1288, 1299, 1303, 1308, 1315, 1319, 1326, 1332, 1343, 1354, 1368, 1374, 1381, 1390, 1394, 1404, 1413, 1425, 1475, 1488, 1489, 1494, 1503, 1506, 1507, 1517, 1521, 1524, 1599, 2993, 3003, 3011, 3016, 3030, 3032, 3040, 3050, 3053, 3054, 3067, 3068, 3070, 3072, 3091, 3094, 3094, 3105, 3108, 3110, 3122, 3273
Zero-point energy: 951 kJ/mol
Entropy at 298.15 K (vibrations below 60 cm^-1 counted as 60): 556.7 J/(mol K)
Rotational constants (GHz): 0.421, 0.281, 0.215

C#Cc1cc(C)cc(C(C)(C)C)c1, C13H16:

Frequencies (harmonic, cm-1): 25, 39, 101, 114, 143, 192, 214, 233, 273, 295, 319, 320, 337, 367, 369, 397, 434, 481, 525, 553, 561, 572, 613, 636, 656, 716, 805, 882, 911, 922, 925, 947, 954, 962, 963, 1015, 1028, 1052, 1054, 1065, 1159, 1182, 1244, 1247, 1258, 1295, 1334, 1344, 1400, 1401, 1418, 1430, 1460, 1465, 1488, 1490, 1495, 1497, 1508, 1513, 1515, 1527, 1641, 1643, 2163, 3028, 3029, 3034, 3039, 3103, 3104, 3107, 3111, 3111, 3115, 3116, 3128, 3168, 3188, 3218, 3465
Zero-point energy: 653 kJ/mol
Entropy at 298.15 K (vibrations below 60 cm^-1 counted as 60): 479.1 J/(mol K)
Rotational constants (GHz): 1.045, 0.593, 0.413

CC(=O)OC[C@H](CN)CF, C6H12FNO2:

Frequencies (harmonic, cm-1): 38, 42, 62, 81, 112, 141, 190, 227, 243, 273, 283, 327, 475, 517, 599, 610, 656, 824, 858, 914, 933, 973, 1000, 1004, 1047, 1072, 1074, 1104, 1134, 1174, 1213, 1270, 1283, 1291, 1310, 1343, 1398, 1409, 1413, 1438, 1440, 1482, 1488, 1514, 1515, 1524, 1663, 1802, 2995, 3027, 3066, 3067, 3084, 3090, 3120, 3141, 3145, 3183, 3513, 3601
Zero-point energy: 489 kJ/mol
Entropy at 298.15 K (vibrations below 60 cm^-1 counted as 60): 455.7 J/(mol K)
Rotational constants (GHz): 2.512, 0.610, 0.562